Calculated conformers of COC(=O)COC(=O)[C@H](/C=N/O)Cc1nnsc1B(O)O (gas phase, atoms numbered as in the SMILES, hydrogens last, ±0.1 kcal/mol)

{"conformer": "1", "shape": "C1-O2-C3-O4 -1°; O2-C3-C5-O6 -176°; C3-C5-O6-C7 86°; C5-O6-C7-O8 -3°; O6-C7-C9-C10 -90°; hydrogen bond O21-H···O4 1.82 Å", "relative_energy_kcal_per_mol": 0.00}
{"conformer": "2", "shape": "C1-O2-C3-O4 0°; O2-C3-C5-O6 -178°; C3-C5-O6-C7 -177°; C5-O6-C7-O8 -4°; O6-C7-C9-C10 -78°; hydrogen bond O20-H···O8 1.82 Å", "relative_energy_kcal_per_mol": 0.43}
{"conformer": "3", "shape": "C1-O2-C3-O4 2°; O2-C3-C5-O6 8°; C3-C5-O6-C7 72°; C5-O6-C7-O8 5°; O6-C7-C9-C10 -150°", "relative_energy_kcal_per_mol": 2.69}
{"conformer": "4", "shape": "C1-O2-C3-O4 0°; O2-C3-C5-O6 -180°; C3-C5-O6-C7 -72°; C5-O6-C7-O8 -10°; O6-C7-C9-C10 -55°", "relative_energy_kcal_per_mol": 3.42}
{"conformer": "5", "shape": "C1-O2-C3-O4 0°; O2-C3-C5-O6 -173°; C3-C5-O6-C7 73°; C5-O6-C7-O8 2°; O6-C7-C9-C10 29°", "relative_energy_kcal_per_mol": 4.77}